Relaxed molecules, calculated positions (Å). Atoms in the order of the SMILES, hydrogens last

atom x y z
C1 3.82 -0.02 -1.87
C2 2.32 0.03 -1.73
O3 1.56 -0.37 -2.58
C4 1.78 0.62 -0.45
O5 2.71 1.09 0.38
C6 0.45 0.65 -0.20
C7 -0.04 1.21 1.05
O8 0.73 1.70 1.89
C9 -1.53 1.21 1.31
C10 -2.18 -0.07 0.95
C11 -3.12 -0.42 0.04
C12 -3.31 -1.84 0.17
C13 -2.46 -2.23 1.16
O14 -1.77 -1.17 1.64
H15 4.23 -0.63 -1.06
H16 4.07 -0.45 -2.83
H17 4.24 0.97 -1.76
H18 2.22 1.44 1.16
H19 -0.23 0.23 -0.92
H20 -1.97 2.00 0.70
H21 -1.68 1.46 2.36
H22 -3.62 0.24 -0.65
H23 -3.97 -2.47 -0.38
H24 -2.25 -3.18 1.61

Bonds of each atom but hydrogen, with their lengths:
C1: C2 1.51, H15 1.09, H16 1.08, H17 1.08
C2: C1 1.51, O3 1.21, C4 1.51
O3: C2 1.21
C4: C2 1.51, O5 1.33, C6 1.35
O5: C4 1.33, H18 0.99
C6: C4 1.35, C7 1.45, H19 1.08
C7: C6 1.45, O8 1.24, C9 1.51
O8: C7 1.24
C9: C7 1.51, C10 1.48, H20 1.09, H21 1.09
C10: C9 1.48, C11 1.35, O14 1.36
C11: C10 1.35, C12 1.44, H22 1.08
C12: C11 1.44, C13 1.36, H23 1.07
C13: C12 1.36, O14 1.35, H24 1.07
O14: C10 1.36, C13 1.35

Double bonds: C2=O3, C4=C6, C7=O8
Aromatic bonds: C10:C11, C10:O14, C11:C12, C12:C13, C13:O14

SMILES: CC(=O)/C(O)=C/C(=O)Cc1ccco1


atom x y z
C1 0.27 -2.24 -1.54
S2 0.35 -0.50 -1.83
O3 -0.64 -0.17 -2.81
O4 1.73 -0.17 -2.06
C5 -0.12 0.19 -0.30
C6 -1.27 0.86 -0.12
C7 -1.36 1.40 1.27
C8 -0.27 0.61 2.02
C9 0.75 0.21 0.93
S10 2.04 1.49 0.83
H11 0.60 -2.71 -2.46
H12 0.94 -2.50 -0.72
H13 -0.76 -2.51 -1.31
H14 -2.00 1.02 -0.90
H15 -2.34 1.29 1.71
H16 -1.13 2.47 1.25
H17 -0.71 -0.30 2.43
H18 0.19 1.16 2.83
H19 1.22 -0.75 1.14
H20 2.50 1.14 -0.37

Bonds of each atom but hydrogen, with their lengths:
C1: S2 1.77, H11 1.08, H12 1.09, H13 1.09
S2: C1 1.77, O3 1.43, O4 1.44, C5 1.74
O3: S2 1.43
O4: S2 1.44
C5: S2 1.74, C6 1.34, C9 1.51
C6: C5 1.34, C7 1.49, H14 1.08
C7: C6 1.49, C8 1.54, H15 1.08, H16 1.09
C8: C7 1.54, C9 1.55, H17 1.09, H18 1.08
C9: C5 1.51, C8 1.55, S10 1.82, H19 1.09
S10: C9 1.82, H20 1.33

Double bonds: S2=O3, S2=O4, C5=C6

SMILES: CS(=O)(=O)C1=CCC[C@@H]1S


atom x y z
C1 1.83 -0.42 0.71
C2 0.44 0.15 0.63
N3 -0.60 -0.65 1.30
C4 -1.34 -0.90 0.17
O5 -2.36 -1.49 -0.03
C6 -0.34 -0.10 -0.69
C7 -0.95 1.10 -1.35
F8 0.05 1.88 -1.92
H9 2.51 0.15 0.08
H10 2.21 -0.39 1.73
H11 1.84 -1.46 0.37
H12 0.42 1.20 0.93
H13 -0.76 -0.90 2.26
H14 0.20 -0.71 -1.41
H15 -1.48 1.73 -0.62
H16 -1.65 0.81 -2.14

Bonds of each atom but hydrogen, with their lengths:
C1: C2 1.50, H9 1.09, H10 1.09, H11 1.09
C2: C1 1.50, N3 1.47, C6 1.55, H12 1.09
N3: C2 1.47, C4 1.37, H13 1.00
C4: N3 1.37, O5 1.20, C6 1.54
O5: C4 1.20
C6: C2 1.55, C4 1.54, C7 1.50, H14 1.09
C7: C6 1.50, F8 1.39, H15 1.10, H16 1.09
F8: C7 1.39

Double bond: C4=O5

SMILES: C[C@@H]1NC(=O)[C@H]1CF